Bonds broken and formed (computed, gas phase, 298.15 K, bond dissociation enthalpies in kJ/mol, ±3 kJ/mol):

CSc1cccc2ccc(NC(C)=O)cc12 + hydrogen bromide, Br → CC(=O)Nc1ccc2cccc(Br)c2c1 + methanethiol, CS: ΔH 21.4 kJ/mol
  broken: C-S in CSc1cccc2ccc(NC(C)=O)cc12 362.7, Br-H in hydrogen bromide, Br 364.7
  formed: C-Br in CC(=O)Nc1ccc2cccc(Br)c2c1 345.7, S-H in methanethiol, CS 360.3